## Computed enthalpies of isomers (isolated molecules, 298.15 K)

### C5H7N3O2 (±0.009 eV)

{"isomer": "OC/C(=N/O)c1ncc[nH]1", "enthalpy_above_the_lowest_of_these_ev": 0.000}
{"isomer": "OC/C(=N\\O)c1ncc[nH]1", "enthalpy_above_the_lowest_of_these_ev": 0.076}

### C19H33NO (±0.013 eV)

{"isomer": "CN(C)[C@@]1(CCC[C@H]2CC[C@@H]3CCC[C@@H]32)C[C@H]2CCO[C@H]21", "enthalpy_above_the_lowest_of_these_ev": 0.000}
{"isomer": "CN(C)[C@@]1(CCC[C@H]2CC[C@@H]3CCC[C@@H]32)C[C@@H]2CCO[C@@H]21", "enthalpy_above_the_lowest_of_these_ev": 0.036}
{"isomer": "CN(C)[C@@]1(CCC[C@@H]2CC[C@@H]3CCC[C@@H]23)C[C@H]2CCO[C@H]21", "enthalpy_above_the_lowest_of_these_ev": 0.302}

### C9H10O3 (±0.02 eV)

{"isomer": "O=C(OCCO)c1ccccc1", "enthalpy_above_the_lowest_of_these_ev": 0.000}
{"isomer": "O=C(O)Cc1ccc(C2CC2)o1", "enthalpy_above_the_lowest_of_these_ev": 0.975}